## Acidities, computed (gas phase, 298.15 K, ±2 kJ/mol)

### CC(=O)CNC(=O)C(N)Cl

ion formed                atom  deprotonation enthalpy (kJ/mol)
CC(=O)C[N-]C(=O)C(N)Cl    N     1427
CC(=O)[CH-]NC(=O)C(N)Cl   C     1453
[CH2-]C(=O)CNC(=O)C(N)Cl  C     1470
CC(=O)CNC(=O)[C-](N)Cl    C     1522

### CC(=O)CNC(=O)C(N)N

ion formed               atom  deprotonation enthalpy (kJ/mol)
CC(=O)C[N-]C(=O)C(N)N    N     1456
CC(=O)[CH-]NC(=O)C(N)N   C     1479
[CH2-]C(=O)CNC(=O)C(N)N  C     1495
CC(=O)CNC(=O)C([NH-])N   N     1547
CC(=O)CNC(=O)[C-](N)N    C     1555

### CC(=O)CNC(=O)C(N)NC(C)=O

ion formed                     atom  deprotonation enthalpy (kJ/mol)
CC(=O)C[N-]C(=O)C(N)NC(C)=O    N     1444
CC(=O)CNC(=O)C(N)[N-]C(C)=O    N     1449
CC(=O)[CH-]NC(=O)C(N)NC(C)=O   C     1459
[CH2-]C(=O)CNC(=O)C(N)NC(C)=O  C     1461
CC(=O)CNC(=O)[C-](N)NC(C)=O    C     1514
[CH2-]C(=O)NC(N)C(=O)NCC(C)=O  C     1517
CC(=O)CNC(=O)C([NH-])NC(C)=O   N     1539

### CC(=O)CNC(=O)C(N)S

ion formed               atom  deprotonation enthalpy (kJ/mol)
CC(=O)CNC(=O)C(N)[S-]    S     1398
CC(=O)C[N-]C(=O)C(N)S    N     1439
CC(=O)[CH-]NC(=O)C(N)S   C     1465
[CH2-]C(=O)CNC(=O)C(N)S  C     1478
CC(=O)CNC(=O)[C-](N)S    C     1500

### CC(=O)CNC(=O)C(N)c1ccccc1

ion formed                      atom  deprotonation enthalpy (kJ/mol)
CC(=O)C[N-]C(=O)C(N)c1ccccc1    N     1444
CC(=O)[CH-]NC(=O)C(N)c1ccccc1   C     1468
CC(=O)CNC(=O)[C-](N)c1ccccc1    C     1473
[CH2-]C(=O)CNC(=O)C(N)c1ccccc1  C     1492
CC(=O)CNC(=O)C([NH-])c1ccccc1   N     1539

### CC(=O)CNC(=O)CN

ion formed            atom  deprotonation enthalpy (kJ/mol)
CC(=O)C[N-]C(=O)CN    N     1462
CC(=O)[CH-]NC(=O)CN   C     1472
[CH2-]C(=O)CNC(=O)CN  C     1485
CC(=O)CNC(=O)[CH-]N   C     1548